Dissociation curves, computed (isolated molecules, molecules kept rigid in the shapes that they have in contact, zero with the same shapes far apart, machine-learned potential, ±0.4 kJ/mol)

Br[C@@H]1CCN1 and bromomethane, CBr, H···Br

distance (Å): interaction energy (kJ/mol)
2.38: -8.7
2.58: -16.1
2.78: -17.8
2.98: -16.8
3.18: -14.9
3.48: -11.6
3.78: -8.8
4.28: -5.5
4.78: -3.5
5.78: -1.6
6.78: -0.9
8.78: -0.4

hydrogen bromide, Br and dimethyl ether, COC, Br···O

2.80: -9.5
3.00: -25.0
3.20: -28.3
3.40: -26.4
3.60: -22.7
3.90: -16.9
4.20: -12.1
4.70: -7.0
5.20: -4.1
6.20: -1.7
7.20: -0.8
9.20: -0.3

C=C(O)C1CC1 and bromomethane, CBr, H···Br

2.23: -9.3
2.43: -17.8
2.63: -19.7
2.83: -18.6
3.03: -16.4
3.33: -12.7
3.63: -9.6
4.13: -5.9
4.63: -3.7
5.63: -1.6
6.63: -0.8
8.63: -0.3

ClC1=NOCC1 and acetylene, C#C, O···C

2.78: -7.3
2.98: -14.9
3.18: -16.5
3.38: -15.6
3.58: -13.7
3.88: -10.6
4.18: -7.9
4.68: -4.8
5.18: -3.0
6.18: -1.3
7.18: -0.7
9.18: -0.2

CC(=O)[C@@H](O)Br and ethanol, CCO, C···O

2.49: -16.5
2.69: -27.3
2.89: -29.8
3.09: -28.3
3.29: -25.1
3.59: -19.7
3.89: -15.0
4.39: -9.4
4.89: -6.1
5.89: -2.8
6.89: -1.5
8.89: -0.6

c1cnc[nH]1 and acrolein, C=CC=O, H···O

1.57: -11.9
1.77: -26.8
1.97: -30.1
2.17: -28.4
2.37: -24.9
2.67: -19.4
2.97: -14.7
3.47: -9.4
3.97: -6.2
4.97: -3.1
5.97: -1.8
7.97: -0.8